## Proton affinities (calculated, isolated molecules, 298.15 K, from a machine-learned potential, ±0.02 eV)

### C#CCCOCC=O

ion formed	atom	proton affinity (eV)
C#CCC[OH+]CC=O	O	8.546
C#CCCOCC=[OH+]	O	8.484

### C#CCCOCOC

ion formed	atom	proton affinity (eV)
C#CCCOC[OH+]C	O	8.840
C#CCC[OH+]COC	O	8.580